# Isomers (calculated, gas phase, 298.15 K)

## C7H14O (±0.4 kcal/mol)

isomer	ΔH relative to the lowest isomer listed (kcal/mol)
CCOCC1CCC1	31.2
CC[C@@H]1CO[C@H](C)C1	7.5
CCC1CCOCC1	7.5
CC[C@@H]1C[C@H](C)CO1	7.3
CC[C@@H]1CCCCO1	4.7
C[C@@H]1CCC[C@H](C)O1	0.0

## C15H29N5 (±0.3 kcal/mol)

isomer	ΔH relative to the lowest isomer listed (kcal/mol)
CN(c1ccn[nH]1)[C@@H]1C[C@@H](C(C)(C)C)CNCC[C@H]1N	2.7
CN(c1ccn[nH]1)[C@@H]1C[C@@H](C(C)(C)C)CNCC[C@@H]1N	2.6
CN(c1ccn[nH]1)[C@@H]1C[C@H](C(C)(C)C)CNCC[C@H]1N	0.6
CN(c1ccn[nH]1)[C@@H]1C[C@H](C(C)(C)C)CNCC[C@@H]1N	0.0

## C9H14O4S (±0.6 kcal/mol)

isomer	ΔH relative to the lowest isomer listed (kcal/mol)
C=C[C@@H](OC/C=C/[C@@H]1CO1)S(C)(=O)=O	74.4
COC(Cc1ccco1)(OC)[S@@](C)=O	51.4
C=C[C@@H](O/C=C\CC(C)=O)S(C)(=O)=O	42.0
CS(=O)(=O)[C@@H](O)/C=C\C(=O)C1CCC1	39.0
C#CCCC(=O)O[C@@H](C)CS(C)(=O)=O	34.5
CS(=O)(=O)COC(=O)/C=C/C1CCC1	33.7
CS(=O)(=O)CC(=O)C(=O)CC1CCC1	31.3
C=C[C@@H](CC(C)=O)OC(=O)C[S@@](C)=O	24.1
C=C[C@@H](OC(=O)CCC(C)=O)[S@](C)=O	22.5
CC(=O)[C@@H]1CCC(=O)[C@@H](S(C)(=O)=O)C1	0.6
CC(=O)C[C@@H]1CC[C@@H](S(C)(=O)=O)C1=O	0.3
CC(=O)[C@@H]1C[C@@H](S(C)(=O)=O)CCC1=O	0.0

## C3H7NO2 (±0.3 kcal/mol)

isomer	ΔH relative to the lowest isomer listed (kcal/mol)
CCCON=O	70.0
CC(=O)NCO	0.0

## C4H8ClNO4S (±0.5 kcal/mol)

isomer	ΔH relative to the lowest isomer listed (kcal/mol)
CS(=O)(=O)CC[C@@H](Cl)[N+](=O)[O-]	72.7
CS(=O)(=O)[C@@H](Cl)CC[N+](=O)[O-]	71.5
CS(=O)(=O)COC(=O)NCCl	1.9
CS(=O)(=O)CNC(=O)OCCl	0.0

## C8H11NO3 (±0.5 kcal/mol)

isomer	ΔH relative to the lowest isomer listed (kcal/mol)
O=N[C@@H](CCCO)c1ccco1	76.6
C=C(CO/C=C\[C@@H]1CO1)C(N)=O	56.4
C=C[C@@H](O/C=C/C(C)=O)C(N)=O	24.7
COCc1ccc(NC(C)=O)o1	21.2
C=CCC(=O)C(=O)CNC(C)=O	16.2
C=CC/C=C/C(=O)OCC(N)=O	13.0
CC(=O)N/C(=C\C(=O)O)C1CC1	2.9
CC(=O)O[C@@H](CCC#N)C(C)=O	0.0